**Calculated effects of one substituent (gas phase, 298.15 K, from a machine-learned potential, ±0.5 kcal/mol)**

Bond dissociation enthalpy:

substituent: molecule, product, bond dissociation enthalpy (kcal/mol)
- mercapto: C=COCS, C=[C]OCS + [H], 108.9
- 2-hydroxyethyl: C=COCCCO, C=[C]OCCCO + [H], 110.0
- 2-thienyl: C=COCc1cccs1, C=[C]OCc1cccs1 + [H], 109.0
- ethyl: C=COCCC, C=[C]OCCC + [H], 109.6
- methoxy: C=COCOC, C=[C]OCOC + [H], 109.9
- amino: C=COCN, C=[C]OCN + [H], 108.0
- propargyl: C#CCCOC=C, C#CCCO[C]=C + [H], 109.9
- dihydroxyboryl: C=COCB(O)O, C=[C]OCB(O)O + [H], 111.0
- nitro: C=COC[N+](=O)[O-], C=[C]OC[N+](=O)[O-] + [H], 111.0
- H: C=COC, C=[C]OC + [H], 109.9
- dimethylphosphino: C=COCP(C)C, C=[C]OCP(C)C + [H], 109.9
- cyclopropyl: C=COCC1CC1, C=[C]OCC1CC1 + [H], 109.6
- 4-(trifluoromethyl)phenyl: C=COCc1ccc(C(F)(F)F)cc1, C=[C]OCc1ccc(C(F)(F)F)cc1 + [H], 110.1
- fluoromethyl: C=COCCF, C=[C]OCCF + [H], 109.4
- 4-methylphenyl: C=COCc1ccc(C)cc1, C=[C]OCc1ccc(C)cc1 + [H], 109.2
- phenyl: C=COCc1ccccc1, C=[C]OCc1ccccc1 + [H], 109.3
- dimethylamino: C=COCN(C)C, C=[C]OCN(C)C + [H], 108.7
- 4-aminophenyl: C=COCc1ccc(N)cc1, C=[C]OCc1ccc(N)cc1 + [H], 109.4
- difluoromethyl: C=COCC(F)F, C=[C]OCC(F)F + [H], 110.5
- isopropenyl: C=COCC(=C)C, C=[C]OCC(=C)C + [H], 109.7
- allyl: C=CCCOC=C, C=[C]OCCC=C + [H], 109.8
- 4-cyanophenyl: C=COCc1ccc(C#N)cc1, C=[C]OCc1ccc(C#N)cc1 + [H], 110.3
- 4-pyridyl: C=COCc1ccncc1, C=[C]OCc1ccncc1 + [H], 110.2
- 2-oxopropyl: C=COCCC(C)=O, C=[C]OCCC(C)=O + [H], 109.9
- acetyl: C=COCC(C)=O, C=[C]OCC(C)=O + [H], 111.3
- methoxycarbonyl: C=COCC(=O)OC, C=[C]OCC(=O)OC + [H], 110.4
- tert-butyl: C=COCC(C)(C)C, C=[C]OCC(C)(C)C + [H], 109.6
- oxiranyl: C=COCC1CO1, C=[C]OCC1CO1 + [H], 109.8
- propynyl: C=COCC#CC, C=[C]OCC#CC + [H], 110.1
- cyano: C=COCC#N, C=[C]OCC#N + [H], 111.2
- 4-methoxyphenyl: C=COCc1ccc(OC)cc1, C=[C]OCc1ccc(OC)cc1 + [H], 109.7
- 4-nitrophenyl: C=COCc1ccc([N+](=O)[O-])cc1, C=[C]OCc1ccc([N+](=O)[O-])cc1 + [H], 109.9
- chloro: C=COCCl, C=[C]OCCl + [H], 110.4
- methoxymethyl: C=COCCOC, C=[C]OCCOC + [H], 109.5
- acetoxy: C=COCOC(C)=O, C=[C]OCOC(C)=O + [H], 110.0
- benzyl: C=COCCc1ccccc1, C=[C]OCCc1ccccc1 + [H], 109.7
- aminomethyl: C=COCCN, C=[C]OCCN + [H], 109.8
- trifluoromethoxy: C=COCOC(F)(F)F, C=[C]OCOC(F)(F)F + [H], 110.3
- isopropyl: C=COCC(C)C, C=[C]OCC(C)C + [H], 109.6
- 4-fluorophenyl: C=COCc1ccc(F)cc1, C=[C]OCc1ccc(F)cc1 + [H], 109.8

Proton affinity:

substituent: molecule, product, proton affinity (kcal/mol)
- chloro: ClCNc1ccccc1, ClC[NH2+]c1ccccc1, 208.0
- cyano: N#CCNc1ccccc1, N#CC[NH2+]c1ccccc1, 205.0
- mercapto: SCNc1ccccc1, SC[NH2+]c1ccccc1, 214.7
- trifluoromethyl: FC(F)(F)CNc1ccccc1, FC(F)(F)C[NH2+]c1ccccc1, 209.3
- methoxycarbonyl: COC(=O)CNc1ccccc1, COC(=O)C[NH2+]c1ccccc1, 219.4
- carbamoyl: NC(=O)CNc1ccccc1, NC(=O)C[NH2+]c1ccccc1, 221.0
- formyl: O=CCNc1ccccc1, O=CC[NH2+]c1ccccc1, 215.6
- nitro: O=[N+]([O-])CNc1ccccc1, O=[N+]([O-])C[NH2+]c1ccccc1, 201.4
- phenyl: c1ccc(CNc2ccccc2)cc1, c1ccc(C[NH2+]c2ccccc2)cc1, 223.3
- hydroxymethyl: OCCNc1ccccc1, OCC[NH2+]c1ccccc1, 224.2
- acetyl: CC(=O)CNc1ccccc1, CC(=O)C[NH2+]c1ccccc1, 219.9
- ethyl: CCCNc1ccccc1, CCC[NH2+]c1ccccc1, 222.1
- benzyl: c1ccc(CCNc2ccccc2)cc1, c1ccc(CC[NH2+]c2ccccc2)cc1, 224.9
- methoxy: COCNc1ccccc1, COC[NH2+]c1ccccc1, 217.2
- carboxy: O=C(O)CNc1ccccc1, O=C(O)C[NH2+]c1ccccc1, 216.3
- hydroxy: OCNc1ccccc1, OC[NH2+]c1ccccc1, 215.2
- dimethylamino: CN(C)CNc1ccccc1, CN(C)C[NH2+]c1ccccc1, 223.2
- acetamido: CC(=O)NCNc1ccccc1, CC(=O)NC[NH2+]c1ccccc1, 223.7
- methylsulfonyl: CS(=O)(=O)CNc1ccccc1, CS(=O)(=O)C[NH2+]c1ccccc1, 210.3
- acetoxy: CC(=O)OCNc1ccccc1, CC(=O)OC[NH2+]c1ccccc1, 216.3
- aminomethyl: NCCNc1ccccc1, NCC[NH2+]c1ccccc1, 227.5
- tert-butyl: CC(C)(C)CNc1ccccc1, CC(C)(C)C[NH2+]c1ccccc1, 224.3
- methylthio: CSCNc1ccccc1, CSC[NH2+]c1ccccc1, 218.3
- isopropyl: CC(C)CNc1ccccc1, CC(C)C[NH2+]c1ccccc1, 222.8
- H: CNc1ccccc1, C[NH2+]c1ccccc1, 218.1
- bromo: BrCNc1ccccc1, BrC[NH2+]c1ccccc1, 207.5
- methyl: CCNc1ccccc1, CC[NH2+]c1ccccc1, 221.0
- vinyl: C=CCNc1ccccc1, C=CC[NH2+]c1ccccc1, 220.6
- ethynyl: C#CCNc1ccccc1, C#CC[NH2+]c1ccccc1, 217.3
- amino: NCNc1ccccc1, NC[NH2+]c1ccccc1, 222.3
- cyclopropyl: c1ccc(NCC2CC2)cc1, c1ccc([NH2+]CC2CC2)cc1, 223.1
- fluoro: FCNc1ccccc1, FC[NH2+]c1ccccc1, 206.6

- acetoxy: CCCNS(=O)(=O)COC(C)=O, CCCNS(=O)(=[OH+])COC(C)=O, 200.6
- chloro: CCCNS(=O)(=O)CCl, CCCNS(=O)(=[OH+])CCl, 189.9
- H: CCCNS(C)(=O)=O, CCCNS(C)(=O)=[OH+], 195.3
- mercapto: CCCNS(=O)(=O)CS, CCCNS(=O)(=[OH+])CS, 193.9
- vinyl: C=CCS(=O)(=O)NCCC, C=CCS(=O)(=[OH+])NCCC, 197.2
- hydroxymethyl: CCCNS(=O)(=O)CCO, CCCNS(=O)(=[OH+])CCO, 203.9
- bromo: CCCNS(=O)(=O)CBr, CCCNS(=O)(=[OH+])CBr, 191.1
- cyclopropyl: CCCNS(=O)(=O)CC1CC1, CCCNS(=O)(=[OH+])CC1CC1, 200.3
- fluoro: CCCNS(=O)(=O)CF, CCCNS(=O)(=[OH+])CF, 188.7
- methoxycarbonyl: CCCNS(=O)(=O)CC(=O)OC, CCCNS(=O)(=[OH+])CC(=O)OC, 201.6
- methylsulfonyl: CCCNS(=O)(=O)CS(C)(=O)=O, CCCNS(=O)(=[OH+])CS(C)(=O)=O, 193.7
- methyl: CCCNS(=O)(=O)CC, CCCNS(=O)(=[OH+])CC, 198.0
- isopropyl: CCCNS(=O)(=O)CC(C)C, CCCNS(=O)(=[OH+])CC(C)C, 199.1
- tert-butyl: CCCNS(=O)(=O)CC(C)(C)C, CCCNS(=O)(=[OH+])CC(C)(C)C, 198.2
- trifluoromethyl: CCCNS(=O)(=O)CC(F)(F)F, CCCNS(=O)(=[OH+])CC(F)(F)F, 187.5
- carboxy: CCCNS(=O)(=O)CC(=O)O, CCCNS(=O)(=[OH+])CC(=O)O, 197.5
- cyano: CCCNS(=O)(=O)CC#N, CCCNS(=O)(=[OH+])CC#N, 184.7
- methoxy: CCCNS(=O)(=O)COC, CCCNS(=O)(=[OH+])COC, 195.5
- ethyl: CCCNS(=O)(=O)CCC, CCCNS(=O)(=[OH+])CCC, 199.2
- nitro: CCCNS(=O)(=O)C[N+](=O)[O-], CCCNS(=O)(=[OH+])C[N+](=O)[O-], 185.6
- formyl: CCCNS(=O)(=O)CC=O, CCCNS(=O)(=[OH+])CC=O, 196.1
- benzyl: CCCNS(=O)(=O)CCc1ccccc1, CCCNS(=O)(=[OH+])CCc1ccccc1, 200.9
- ethynyl: C#CCS(=O)(=O)NCCC, C#CCS(=O)(=[OH+])NCCC, 193.7
- hydroxy: CCCNS(=O)(=O)CO, CCCNS(=O)(=[OH+])CO, 192.8
- methylthio: CCCNS(=O)(=O)CSC, CCCNS(=O)(=[OH+])CSC, 197.9
- phenyl: CCCNS(=O)(=O)Cc1ccccc1, CCCNS(=O)(=[OH+])Cc1ccccc1, 199.7
- acetyl: CCCNS(=O)(=O)CC(C)=O, CCCNS(=O)(=[OH+])CC(C)=O, 200.7
- amino: CCCNS(=O)(=O)CN, CCCNS(=O)(=[OH+])CN, 199.9